# Computed conformers (isolated molecules, atoms numbered as in the SMILES, hydrogens last, ±0.1 kcal/mol)

## CC(=O)[C@@]12CCC[C@@H]1[C@]2(Cl)C(F)F

conformer: shape, energy above the lowest (kcal/mol)
- 1: C1-C2-C4-C5 65°; C8-C9-C11-F12 -99°, 0.00
- 2: C1-C2-C4-C5 60°; C8-C9-C11-F12 -142°, 0.06
- 3: C1-C2-C4-C5 -140°; C8-C9-C11-F12 83°, 0.11
- 4: C1-C2-C4-C5 -136°; C8-C9-C11-F12 -24°, 1.92

## C=CCOCOCOC(C)=O

- 1: C1-C2-C3-O4 129°; C2-C3-O4-C5 -179°; C3-O4-C5-O6 67°; O4-C5-O6-C7 61°; C5-O6-C7-O8 -90°, 0.00
- 2: C1-C2-C3-O4 130°; C2-C3-O4-C5 -66°; C3-O4-C5-O6 -176°; O4-C5-O6-C7 -82°; C5-O6-C7-O8 79°, 1.05
- 3: C1-C2-C3-O4 -12°; C2-C3-O4-C5 -84°; C3-O4-C5-O6 172°; O4-C5-O6-C7 -65°; C5-O6-C7-O8 -68°, 2.71
- 4: C1-C2-C3-O4 2°; C2-C3-O4-C5 178°; C3-O4-C5-O6 -174°; O4-C5-O6-C7 66°; C5-O6-C7-O8 71°, 2.81